**Computed enthalpies of isomers (gas phase, 298.15 K, machine-learned potential, ±0.3 kcal/mol)**

**C9H6FN7OS**

isomer,relative enthalpy (kcal/mol)
OCc1n[nH]c2c(/N=C(/F)c3nnns3)ccnc12,2.0
OCc1n[nH]c2c(/N=C(\F)c3nnns3)ccnc12,0.0

**C7H7F3O5**

isomer,relative enthalpy (kcal/mol)
CC(=O)O[C@H](O)/C=C\C(=O)OC(F)(F)F,1.9
CC(=O)O[C@H](O)/C=C/C(=O)OC(F)(F)F,0.0

**C15H15N5O2S**

isomer,relative enthalpy (kcal/mol)
CNc1cnsc1C#C[C@H]1C[C@H](NC(=O)c2ccnnc2)CO1,3.8
CNc1cnsc1C#C[C@H]1C[C@@H](NC(=O)c2ccnnc2)CO1,0.0

**C8H18NO2P**

isomer,relative enthalpy (kcal/mol)
COCC/C(=N/CP(C)C)OC,3.6
COCC/C(=N\CP(C)C)OC,0.0

**C15H27N3OS**

isomer,relative enthalpy (kcal/mol)
NC(=O)[C@H]1CC[C@@H]2[C@H](CNCC[C@H]2N)[C@@H]1CC1CSC1,4.0
NC(=O)[C@H]1CC[C@H]2[C@@H](CNCC[C@H]2N)[C@@H]1CC1CSC1,2.8
NC(=O)[C@H]1CC[C@H]2[C@@H](CNCC[C@@H]2N)[C@@H]1CC1CSC1,0.4
NC(=O)[C@H]1CC[C@H]2[C@H](CNCC[C@@H]2N)[C@@H]1CC1CSC1,0.0

**C7H13N**

isomer,relative enthalpy (kcal/mol)
C=CC[C@H]1N[C@H]1CC,0.6
C=CC[C@H]1N[C@@H]1CC,0.0